## Deprotonation enthalpies, computed (gas phase, 298.15 K, machine-learned potential, ±0.6 kcal/mol)

### COC(=O)C(O)(C#N)CC(C)(C)C

ion formed: atom; deprotonation enthalpy (kcal/mol)
COC(=O)C([O-])(C#N)CC(C)(C)C: O; 348.7

### COc1cc(NC(C)=O)[nH]n1

COc1cc([N-]C(C)=O)[nH]n1: N; 338.2
COc1cc(NC(C)=O)[n-]n1: N; 346.0
[CH2-]C(=O)Nc1cc(OC)n[nH]1: C; 359.3

### NC(CC(=O)O)Cc1ccccc1

NC(CC(=O)[O-])Cc1ccccc1: O; 339.1
NC([CH-]C(=O)O)Cc1ccccc1: C; 363.9

### CC(C)(C)c1ccc2nc(C(F)(F)F)[nH]c2c1

CC(C)(C)c1ccc2nc(C(F)(F)F)[n-]c2c1: N; 329.2

### C=Cc1cncc(N)c1

C=Cc1cncc([NH-])c1: N; 359.4

### C#CCCc1cccc(C(F)(F)F)c1

[C-]#CCCc1cccc(C(F)(F)F)c1: C; 372.3

### Cc1cccc(OP(=O)(O)O)c1

Cc1cccc(OP(=O)([O-])O)c1: O; 322.9

### CC(=O)ONC(=O)NC1CC1

CC(=O)O[N-]C(=O)NC1CC1: N; 343.1
CC(=O)ONC(=O)[N-]C1CC1: N; 347.1
[CH2-]C(=O)ONC(=O)NC1CC1: C; 353.1

### CC(C)(C)c1nc(C2CC2)c[nH]1

CC(C)(C)c1nc(C2CC2)c[n-]1: N; 347.7

### O=C(NC1CCCCCC1)c1ccnnn1

O=C([N-]C1CCCCCC1)c1ccnnn1: N; 349.0